**Geometry and vibrations (calculated, gas phase, Å, at the energy minimum)**

O=C[C@H]1S[C@@](F)([N+](=O)[O-])O[C@@]1(C(=O)OC(=O)O)C(=O)C(=O)O, C8H4FNO11S

Frequencies (harmonic, cm-1): 22, 37, 43, 50, 62, 64, 80, 101, 117, 133, 147, 154, 174, 195, 208, 232, 244, 282, 302, 343, 347, 381, 392, 401, 438, 476, 514, 536, 577, 582, 589, 624, 631, 660, 668, 714, 729, 754, 762, 791, 832, 844, 874, 906, 944, 961, 1003, 1034, 1064, 1135, 1150, 1174, 1184, 1206, 1237, 1256, 1267, 1309, 1378, 1393, 1399, 1424, 1649, 1778, 1805, 1834, 1842, 1910, 3004, 3082, 3688, 3800
Zero-point energy: 382.3 kJ/mol
Entropy at 298.15 K (vibrations below 60 cm^-1 counted as 60): 627.3 J/(mol K)
Rotational constants (GHz): 0.368, 0.256, 0.193

26
O=C[C@H]1S[C@@](F)([N+](=O)[O-])O[C@@]1(C(=O)OC(=O)O)C(=O)C(=O)O
O 0.30 0.95 2.80
C -0.84 0.95 2.40
C -1.25 0.15 1.17
S -2.65 0.89 0.30
C -1.50 1.74 -0.80
F -1.99 1.85 -2.03
N -1.23 3.18 -0.30
O -1.54 4.10 -1.02
O -0.73 3.24 0.81
O -0.29 1.11 -0.81
C -0.16 0.03 0.11
C -0.36 -1.28 -0.69
O -1.29 -2.00 -0.63
O 0.74 -1.44 -1.49
C 0.64 -2.27 -2.59
O -0.34 -2.43 -3.24
O 1.84 -2.78 -2.78
C 1.27 0.08 0.65
O 2.07 0.93 0.35
C 1.66 -1.10 1.54
O 0.89 -2.00 1.74
O 2.89 -1.02 2.02
H -1.64 1.48 2.92
H -1.55 -0.85 1.49
H 1.79 -3.32 -3.59
H 3.28 -0.19 1.70

O=C[C@H]1SC[C@]1(O)NO, C4H7NO3S

Frequencies (harmonic, cm-1): 71, 136, 158, 223, 258, 277, 356, 376, 437, 477, 572, 596, 657, 690, 739, 775, 821, 854, 927, 962, 1016, 1042, 1050, 1122, 1161, 1197, 1210, 1249, 1317, 1412, 1417, 1457, 1471, 1491, 1744, 2982, 3085, 3118, 3156, 3449, 3648, 3691
Zero-point energy: 316.1 kJ/mol
Entropy at 298.15 K (vibrations below 60 cm^-1 counted as 60): 384.6 J/(mol K)
Rotational constants (GHz): 1.808, 1.356, 1.021

16
O=C[C@H]1SC[C@]1(O)NO
O 0.81 0.62 2.31
C 0.72 -0.52 1.91
C 0.30 -0.91 0.53
S -1.44 -1.51 0.69
C -1.65 0.16 -0.05
C -0.16 0.23 -0.40
O 0.47 1.47 -0.23
N 0.01 -0.19 -1.77
O 1.39 -0.19 -2.07
H 0.90 -1.37 2.60
H 0.98 -1.63 0.07
H -2.33 0.18 -0.90
H -1.94 0.90 0.70
H 0.64 1.58 0.72
H -0.41 0.53 -2.36
H 1.72 0.66 -1.75

O=C[C@H]1SC[C@@]1(O)NO, C4H7NO3S

Frequencies (harmonic, cm-1): 51, 92, 193, 232, 260, 287, 343, 368, 425, 483, 520, 623, 637, 661, 738, 762, 842, 860, 914, 964, 998, 1035, 1055, 1110, 1122, 1175, 1241, 1269, 1327, 1397, 1407, 1433, 1477, 1542, 1765, 2951, 3068, 3086, 3160, 3493, 3663, 3728
Zero-point energy: 315.6 kJ/mol
Entropy at 298.15 K (vibrations below 60 cm^-1 counted as 60): 388.1 J/(mol K)
Rotational constants (GHz): 1.862, 1.404, 0.965

16
O=C[C@H]1SC[C@@]1(O)NO
O -2.45 0.44 -0.44
C -1.70 1.16 0.18
C -0.20 1.12 0.17
S 0.47 1.23 1.88
C 1.45 -0.14 1.17
C 0.60 -0.19 -0.10
O 1.41 -0.12 -1.25
N -0.25 -1.36 -0.08
O -0.82 -1.50 -1.39
H -2.12 1.96 0.83
H 0.17 1.94 -0.44
H 2.47 0.14 0.96
H 1.41 -1.05 1.77
H 0.85 -0.45 -1.96
H 0.36 -2.17 -0.01
H -1.66 -1.03 -1.28

O=C[C@H]1SC[C@@H]1Sc1cnn[nH]1, C6H7N3OS2

Frequencies (harmonic, cm-1): 40, 67, 90, 113, 135, 167, 231, 265, 282, 287, 357, 468, 511, 581, 659, 686, 695, 768, 778, 802, 851, 907, 938, 984, 1002, 1037, 1038, 1081, 1094, 1126, 1135, 1137, 1214, 1215, 1242, 1277, 1290, 1365, 1368, 1414, 1435, 1492, 1559, 1762, 2976, 3051, 3079, 3107, 3161, 3283, 3543
Zero-point energy: 353.8 kJ/mol
Entropy at 298.15 K (vibrations below 60 cm^-1 counted as 60): 446.8 J/(mol K)
Rotational constants (GHz): 1.475, 0.448, 0.377

19
O=C[C@H]1SC[C@@H]1Sc1cnn[nH]1
O -2.16 -1.10 0.30
C -1.63 -1.45 1.33
C -0.26 -1.00 1.74
S 0.94 -2.36 2.08
C 1.93 -1.08 1.19
C 0.66 -0.44 0.65
S 0.68 1.36 0.44
C 0.00 1.52 -1.15
C 0.42 2.24 -2.25
N -0.50 2.09 -3.24
N -1.46 1.32 -2.82
N -1.18 0.99 -1.55
H -2.15 -2.12 2.03
H -0.33 -0.34 2.61
H 2.63 -1.47 0.46
H 2.45 -0.45 1.91
H 0.39 -0.89 -0.31
H 1.31 2.83 -2.37
H -1.76 0.34 -1.04